Computed positions (Å), relaxed positions (Å), forces (eV/Å, ±0.009) and work on the way back, half of force times distance (eV), a distorted molecule. Atoms in the order of the SMILES, hydrogens last

O=C(C[N+](=O)[O-])NCc1ccc(C(F)(F)F)cc1

{"atoms": ["O", "C", "C", "N", "O", "O", "N", "C", "C", "C", "C", "C", "C", "F", "F", "F", "C", "C", "H", "H", "H", "H", "H", "H", "H", "H", "H"],
 "positions": [[-1.58, 1.46, -2.05], [-1.7, 0.24, -1.94], [-3.16, -0.27, -1.96], [-3.32, -1.66, -2.42], [-3.93, -1.84, -3.48], [-2.85, -2.52, -1.77], [-0.71, -0.67, -1.83], [0.66, -0.25, -1.73], [1.1, 0.06, -0.28], [0.82, 1.34, 0.26], [1.12, 1.61, 1.57], [1.75, 0.66, 2.35], [2.08, 0.93, 3.72], [1.0, 0.63, 4.59], [2.35, 2.19, 3.96], [3.1, 0.19, 4.19], [2.0, -0.66, 1.77], [1.67, -0.91, 0.47], [-3.74, 0.4, -2.56], [-3.56, -0.29, -0.9], [-0.96, -1.61, -1.61], [1.28, -1.02, -2.12], [0.78, 0.6, -2.37], [0.35, 2.07, -0.36], [0.94, 2.61, 1.97], [2.52, -1.38, 2.42], [1.91, -1.89, 0.09]],
 "relaxed_positions": [[-1.54, 1.45, -2.05], [-1.71, 0.25, -1.95], [-3.15, -0.27, -1.93], [-3.32, -1.66, -2.43], [-3.94, -1.82, -3.47], [-2.81, -2.56, -1.77], [-0.73, -0.66, -1.82], [0.66, -0.24, -1.72], [1.06, 0.07, -0.31], [0.81, 1.33, 0.24], [1.15, 1.61, 1.55], [1.75, 0.62, 2.33], [2.08, 0.91, 3.77], [1.05, 0.63, 4.57], [2.38, 2.2, 3.96], [3.12, 0.19, 4.2], [2.02, -0.63, 1.8], [1.67, -0.9, 0.48], [-3.75, 0.38, -2.55], [-3.51, -0.27, -0.9], [-0.99, -1.61, -1.59], [1.28, -1.05, -2.13], [0.77, 0.63, -2.35], [0.33, 2.08, -0.37], [0.96, 2.58, 1.97], [2.49, -1.39, 2.41], [1.89, -1.88, 0.07]],
 "forces": [[0.43, -1.57, 0.25], [-0.65, 0.96, -0.3], [0.22, 0.27, 1.59], [-1.69, 1.98, -2.84], [0.11, 0.25, 0.3], [1.57, -2.64, 2.2], [-0.92, 0.9, -0.07], [0.52, 0.28, 1.47], [-1.62, 2.04, -2.21], [0.0, -1.18, -0.65], [0.13, 1.24, 0.38], [0.01, -2.86, -2.22], [-1.19, -1.19, 2.83], [1.16, 0.26, -1.17], [0.38, 1.16, 0.08], [0.0, 0.07, -0.22], [0.5, 2.14, 2.5], [0.72, -1.46, 0.9], [-0.1, -0.07, -0.2], [0.46, 0.17, -1.0], [-0.09, -0.37, 0.11], [0.58, -0.85, -0.37], [0.03, 0.75, -0.26], [-0.11, 0.18, -0.16], [0.02, -0.53, -0.14], [-0.36, 0.17, -0.47], [-0.08, -0.09, -0.34]],
 "work": [[0.02], [0.01], [0.02], [0.01], [0.0], [0.08], [0.01], [0.01], [0.08], [0.01], [0.0], [0.08], [0.08], [0.04], [0.01], [0.0], [0.07], [0.0], [0.0], [0.01], [0.0], [0.01], [0.01], [0.0], [0.01], [0.01], [0.0]]}

Sum of the work: 0.61 eV. Energy above the relaxed shape: 0.59 eV